# Acidities (calculated, gas phase, 298.15 K, ±1.8 kJ/mol)

## CCOCC(=O)OC

ion formed: atom, deprotonation enthalpy (kJ/mol)
CCO[CH-]C(=O)OC: C, 1555.2

## CCOCC(C)=O

[CH2-]C(=O)COCC: C, 1527.6
CCO[CH-]C(C)=O: C, 1529.6

## CCOCC(N)=O

CCOCC([NH-])=O: N, 1507.1
CCO[CH-]C(N)=O: C, 1576.9

## CCOCC=O

CCO[CH-]C=O: C, 1515.6

## CCOCCN

CCOCC[NH-]: N, 1655.0

## CCOCCO

CCOCC[O-]: O, 1569.2